# Reaction enthalpies from bond strengths (calculated, isolated molecules, 298.15 K, bond dissociation enthalpies in kJ/mol, machine-learned potential, ±2 kJ/mol)

C#Cc1cc(OC(C)=O)n[nH]1 + chloromethane (CCl) -> C#Cc1cc(OC)n[nH]1 + acetyl chloride (CC(=O)Cl)
Broken: O-C in C#Cc1cc(OC(C)=O)n[nH]1 314, C-Cl in chloromethane (CCl) 350
Formed: O-C in C#Cc1cc(OC)n[nH]1 276, C-Cl in acetyl chloride (CC(=O)Cl) 352
ΔH = 664 - 628 = 36 kJ/mol

CCC(N)C(N)=O + hydrogen peroxide (OO) -> NC(=O)O + CCC(N)O
Broken: C-C in CCC(N)C(N)=O 344, O-O in hydrogen peroxide (OO) 210
Formed: C-O in NC(=O)O 457, C-O in CCC(N)O 396
ΔH = 554 - 853 = -299 kJ/mol

CC#CCN=NC + hydrogen fluoride (F) -> CC#CF + CN=NC
Broken: C-C in CC#CCN=NC 461, F-H in hydrogen fluoride (F) 570
Formed: C-F in CC#CF 538, C-H in CN=NC 372
ΔH = 1031 - 910 = 121 kJ/mol

CS(=O)(=O)c1cocc1S + chlorine (ClCl) -> hydrogen chloride (Cl) + O=S(=O)(CCl)c1cocc1S
Broken: H-C in CS(=O)(=O)c1cocc1S 438, Cl-Cl in chlorine (ClCl) 242
Formed: H-Cl in hydrogen chloride (Cl) 431, C-Cl in O=S(=O)(CCl)c1cocc1S 345
ΔH = 680 - 776 = -96 kJ/mol

O=CC(=O)C(F)F + hydrogen fluoride (F) -> O=CC(=O)F + FCF
Broken: C-C in O=CC(=O)C(F)F 322, F-H in hydrogen fluoride (F) 570
Formed: C-F in O=CC(=O)F 481, C-H in FCF 425
ΔH = 892 - 906 = -14 kJ/mol